Calculated electron affinities of radicals (isolated molecules, 298.15 K, ±2 kJ/mol)

| radical | anion | electron affinity (kJ/mol) |
| --- | --- | --- |
| FC1CC2CCC[N]C12 | FC1CC2CCC[N-]C12 | 106.1 |
| [CH2]C(=O)C1(CSc2ccccc2)CS1 | [CH2-]C(=O)C1(CSc2ccccc2)CS1 | 231.3 |
| [O]C1CCC1c1ccncc1 | [O-]C1CCC1c1ccncc1 | 240.9 |